Calculated conformers (gas phase, atoms numbered as in the SMILES, hydrogens last, ±0.4 kJ/mol)

**CC(C)NC(=S)N[Si](C)(C)C**

| conformer | shape | relative energy (kJ/mol) |
| --- | --- | --- |
| 1 | C1-C2-N4-C5 153°; C2-N4-C5-S6 -4°; N4-C5-N7-Si8 179°; C5-N7-Si8-C9 64° | 0.00 |
| 2 | C1-C2-N4-C5 164°; C2-N4-C5-S6 172°; N4-C5-N7-Si8 -179°; C5-N7-Si8-C9 63° | 1.39 |
| 3 | C1-C2-N4-C5 83°; C2-N4-C5-S6 1°; N4-C5-N7-Si8 27°; C5-N7-Si8-C9 54° | 6.41 |
| 4 | C1-C2-N4-C5 154°; C2-N4-C5-S6 -5°; N4-C5-N7-Si8 -5°; C5-N7-Si8-C9 63° | 6.61 |

**CO[C@@H]1CCC[C@H]1C=O**

| conformer | shape | relative energy (kJ/mol) |
| --- | --- | --- |
| 1 | C1-O2-C3-C4 -70°; C6-C7-C8-O9 -5° | 0.00 |
| 2 | C1-O2-C3-C4 -167°; C6-C7-C8-O9 9° | 0.05 |
| 3 | C1-O2-C3-C4 -71°; C6-C7-C8-O9 115° | 1.59 |
| 4 | C1-O2-C3-C4 -69°; C6-C7-C8-O9 -112° | 4.87 |
| 5 | C1-O2-C3-C4 51°; C6-C7-C8-O9 -4° | 10.64 |

**Cc1ccc(COC[Si](C)(C)C)cc1**

| conformer | shape | relative energy (kJ/mol) |
| --- | --- | --- |
| 1 | C4-C5-C6-O7 131°; C5-C6-O7-C8 -68°; C6-O7-C8-Si9 177°; O7-C8-Si9-C10 59° | 0.00 |
| 2 | C4-C5-C6-O7 126°; C5-C6-O7-C8 -67°; C6-O7-C8-Si9 179°; O7-C8-Si9-C10 59° | 0.13 |
| 3 | C4-C5-C6-O7 128°; C5-C6-O7-C8 -69°; C6-O7-C8-Si9 174°; O7-C8-Si9-C10 56° | 0.16 |
| 4 | C4-C5-C6-O7 83°; C5-C6-O7-C8 180°; C6-O7-C8-Si9 179°; O7-C8-Si9-C10 -62° | 3.49 |
| 5 | C4-C5-C6-O7 153°; C5-C6-O7-C8 179°; C6-O7-C8-Si9 -180°; O7-C8-Si9-C10 63° | 3.59 |

**OCC[C@@H]1CCNC[C@@H]1N[C@@H]1CNCCC[C@@H]2COCN[C@@H]21**

| conformer | shape | relative energy (kJ/mol) |
| --- | --- | --- |
| 1 | H23-O1-C2-C3 -177°; O1-C2-C3-C4 -59°; C2-C3-C4-C5 -65°; C8-C9-N10-C11 40°; C9-N10-C11-C12 -171°; C3 on C4 equatorial; N10 on C9 axial; C16 on C17 axial; C11 on C22 equatorial; hydrogen bond N21-H···N13 2.23 Å | 0.00 |
| 2 | H23-O1-C2-C3 -61°; O1-C2-C3-C4 -175°; C2-C3-C4-C5 -69°; C8-C9-N10-C11 41°; C9-N10-C11-C12 -172°; C3 on C4 equatorial; N10 on C9 axial; C16 on C17 axial; C11 on C22 equatorial; hydrogen bond N21-H···N13 2.22 Å | 2.68 |
| 3 | H23-O1-C2-C3 -63°; O1-C2-C3-C4 -177°; C2-C3-C4-C5 40°; C8-C9-N10-C11 38°; C9-N10-C11-C12 -170°; C3 on C4 equatorial; N10 on C9 axial; C16 on C17 axial; C11 on C22 equatorial; hydrogen bond N21-H···N13 2.23 Å | 12.33 |
| 4 | H23-O1-C2-C3 -180°; O1-C2-C3-C4 -61°; C2-C3-C4-C5 -69°; C8-C9-N10-C11 158°; C9-N10-C11-C12 -75°; C3 on C4 equatorial; N10 on C9 axial; C16 on C17 axial; C11 on C22 equatorial; hydrogen bond N21-H···N13 2.21 Å | 16.44 |
| 5 | H23-O1-C2-C3 65°; O1-C2-C3-C4 55°; C2-C3-C4-C5 -177°; C8-C9-N10-C11 70°; C9-N10-C11-C12 -143°; C3 on C4 equatorial; N10 on C9 axial; C16 on C17 axial; C11 on C22 equatorial | 31.72 |